Molecules in contact, calculated (isolated molecules, best geometry found, against the relaxed molecules far apart, ±0.1 kcal/mol)

| pair | binding energy (kcal/mol) | closest contact |
| --- | --- | --- |
| O=CCC(=O)Cl with 2-pyridone, O=c1cccc[nH]1 | 10.7 | O···H 2.01 Å |